## Geometry, calculated (gas phase, Å, at the energy minimum)

38
C15H16N2O4S
C -0.916 0.234 -2.905
H -0.511 -3.144 0.403
O 2.825 2.047 1.567
C -2.114 -1.646 -2.016
H 2.975 -1.452 1.499
C -1.291 2.351 0.548
H -2.807 -0.465 -3.645
C 1.053 -1.260 -0.026
C 1.252 1.051 -2.086
S 2.716 0.791 2.228
O 1.025 -2.156 0.796
C -1.054 0.005 2.003
C -0.123 2.105 1.260
H -3.245 1.642 0.002
C -1.102 -1.857 -1.065
H 1.368 1.624 -1.169
C 0.032 -1.000 -1.051
C -2.343 1.442 0.563
O 3.530 0.446 3.344
H -1.378 3.269 -0.016
H -0.854 1.043 -3.619
H -1.978 -3.558 -0.401
H 2.201 0.555 -2.277
H 1.051 1.739 -2.904
N -1.296 -2.864 -0.158
H 1.082 -0.172 3.359
H -2.972 -2.305 -2.014
C -2.020 -0.617 -2.920
C 0.000 0.914 1.972
H -3.028 -0.449 1.322
H -0.946 -0.926 2.545
O 2.089 -0.380 -0.047
C 0.114 0.067 -1.992
H 4.012 -0.284 0.606
H 0.686 2.818 1.260
C -2.225 0.273 1.305
N 1.172 0.605 2.721
C 3.021 -0.486 1.005
SMILES: Cc1cccc(N)c1C(=O)OCS(=O)(=O)Nc1ccccc1